Calculated electron affinities of radicals (gas phase, 298.15 K, ±0.03 eV):

radical	anion	electron affinity (eV)
C=C(C)CC(C)OC(=O)[CH]c1ccc(Cl)cc1	C=C(C)CC(C)OC(=O)[CH-]c1ccc(Cl)cc1	2.207